Bonds broken and formed, computed (isolated molecules, 298.15 K, bond dissociation enthalpies in kJ/mol, ±2 kJ/mol)

O=CCOc1ccccc1 + CCl → C + O=CCOc1ccccc1Cl
Broken: H-C in O=CCOc1ccccc1 470, C-Cl in CCl 350
Formed: H-C in C 438, C-Cl in O=CCOc1ccccc1Cl 397
ΔH = 820 - 835 = -15 kJ/mol